# Bond dissociation enthalpies (computed, gas phase, 298.15 K, ±0.5 kcal/mol)

## FC1CC(c2ccccc2)CO1

bond	radicals formed	bond dissociation enthalpy (kcal/mol)
C-H	FC1C[C](c2ccccc2)CO1 + [H] (hydrogen atom)	85.5
C-H	FC1CC(c2ccccc2)[CH]O1 + [H] (hydrogen atom)	95.6
C-H	FC1[CH]C(c2ccccc2)CO1 + [H] (hydrogen atom)	99.3
C-H	F[C]1CC(c2ccccc2)CO1 + [H] (hydrogen atom)	100.4
C-C	FC1C[CH]CO1 + [c]1ccccc1 (phenyl radical)	100.9
C-H	FC1CC(c2[c]cccc2)CO1 + [H] (hydrogen atom)	111.9
C-H	FC1CC(c2c[c]ccc2)CO1 + [H] (hydrogen atom)	112.6
C-H	FC1CC(c2cc[c]cc2)CO1 + [H] (hydrogen atom)	113.1
C-F	[F] (fluorine atom) + [CH]1CC(c2ccccc2)CO1	117.7

## COCOc1cccc(CO)c1

bond	radicals formed	bond dissociation enthalpy (kcal/mol)
C-O	[CH2]OC + [O]c1cccc(CO)c1	69.1
C-O	[CH2]c1cccc(OCOC)c1 + [OH] (hydroxyl radical)	81.2
C-O	[CH3] (methyl radical) + [O]COc1cccc(CO)c1	83.9
C-H	COCOc1cccc([CH]O)c1 + [H] (hydrogen atom)	84.9
C-O	C[O] (methoxy radical) + [CH2]Oc1cccc(CO)c1	89.2
C-H	CO[CH]Oc1cccc(CO)c1 + [H] (hydrogen atom)	97.4
C-H	[CH2]OCOc1cccc(CO)c1 + [H] (hydrogen atom)	97.9
C-C	COCOc1c[c]ccc1 + [CH2]O	98.9
C-O	COC[O] + OCc1c[c]ccc1	100.4
O-H	COCOc1cccc(C[O])c1 + [H] (hydrogen atom)	105.0
C-H	COCOc1c[c]cc(CO)c1 + [H] (hydrogen atom)	112.3
C-H	COCOc1[c]c(CO)ccc1 + [H] (hydrogen atom)	113.3
C-H	COCOc1[c]ccc(CO)c1 + [H] (hydrogen atom)	113.5
C-H	COCOc1cc[c]c(CO)c1 + [H] (hydrogen atom)	113.6

## COC(Cc1ccc(C#N)cc1)OC

bond	radicals formed	bond dissociation enthalpy (kcal/mol)
C-C	CO[CH]OC + [CH2]c1ccc(C#N)cc1	76.5
C-O	[CH3] (methyl radical) + COC([O])Cc1ccc(C#N)cc1	83.3
C-O	C[O] (methoxy radical) + CO[CH]Cc1ccc(C#N)cc1	88.7
C-H	COC([CH]c1ccc(C#N)cc1)OC + [H] (hydrogen atom)	90.7
C-H	CO[C](Cc1ccc(C#N)cc1)OC + [H] (hydrogen atom)	96.1
C-H	[CH2]OC(Cc1ccc(C#N)cc1)OC + [H] (hydrogen atom)	96.3
C-C	[CH2]C(OC)OC + N#Cc1cc[c]cc1	105.0
C-H	COC(Cc1[c]cc(C#N)cc1)OC + [H] (hydrogen atom)	113.2
C-H	COC(Cc1c[c]c(C#N)cc1)OC + [H] (hydrogen atom)	114.3
C-C	COC(Cc1cc[c]cc1)OC + [C]#N	134.5

## COCC(=O)OC

bond	radicals formed	bond dissociation enthalpy (kcal/mol)
C-O	C[O] (methoxy radical) + [CH2]C(=O)OC	79.2
C-O	[CH3] (methyl radical) + COC(=O)C[O]	85.2
C-H	CO[CH]C(=O)OC + [H] (hydrogen atom)	87.7
C-C	[CH2]OC + CO[C]=O	87.7
C-O	COCC([O])=O + [CH3] (methyl radical)	88.6
C-H	[CH2]OCC(=O)OC + [H] (hydrogen atom)	97.3
C-O	COC[C]=O + C[O] (methoxy radical)	99.2
C-H	[CH2]OC(=O)COC + [H] (hydrogen atom)	99.5

## COC(CSC)=NCCN

bond	radicals formed	bond dissociation enthalpy (kcal/mol)
C-S	[CH2]C(=NCCN)OC + C[S]	66.1
C-O	[CH3] (methyl radical) + CSCC([O])=NCCN	71.7
C-C	[CH2]N=C(CSC)OC + [CH2]N	72.9
C-S	COC(C[S])=NCCN + [CH3] (methyl radical)	74.6
C-N	COC(=[N])CSC + [CH2]CN	81.8
C-C	CO[C]=NCCN + [CH2]SC	86.0
C-N	[CH2]CN=C(CSC)OC + [NH2] (amino radical)	87.5
C-H	COC([CH]SC)=NCCN + [H] (hydrogen atom)	87.6
C-H	COC(CSC)=N[CH]CN + [H] (hydrogen atom)	88.6
C-H	COC(CSC)=NC[CH]N + [H] (hydrogen atom)	94.3
C-H	[CH2]SCC(=NCCN)OC + [H] (hydrogen atom)	94.4
C-O	C[O] (methoxy radical) + CSC[C]=NCCN	96.6
C-H	[CH2]OC(CSC)=NCCN + [H] (hydrogen atom)	98.8
N-H	COC(CSC)=NCC[NH] + [H] (hydrogen atom)	100.4

## CS(=O)(=O)CNC(=O)NCc1ccccc1

bond	radicals formed	bond dissociation enthalpy (kcal/mol)
C-S	C[S](=O)=O + [CH2]NC(=O)NCc1ccccc1	68.0
C-S	[CH3] (methyl radical) + O=C(NCc1ccccc1)NC[S](=O)=O	71.8
C-N	CS(=O)(=O)CNC([NH])=O + [CH2]c1ccccc1 (benzyl radical)	80.6
C-H	CS(=O)(=O)CNC(=O)N[CH]c1ccccc1 + [H] (hydrogen atom)	84.3
C-H	CS(=O)(=O)[CH]NC(=O)NCc1ccccc1 + [H] (hydrogen atom)	93.4
C-N	[CH2]S(C)(=O)=O + [NH]C(=O)NCc1ccccc1	95.4
C-N	CS(=O)(=O)C[NH] + O=[C]NCc1ccccc1	96.9
C-C	[CH2]NC(=O)NCS(C)(=O)=O + [c]1ccccc1 (phenyl radical)	97.3
C-N	CS(=O)(=O)CN[C]=O + [NH]Cc1ccccc1	97.7
N-H	CS(=O)(=O)CNC(=O)[N]Cc1ccccc1 + [H] (hydrogen atom)	103.8
C-H	[CH2]S(=O)(=O)CNC(=O)NCc1ccccc1 + [H] (hydrogen atom)	104.2
N-H	CS(=O)(=O)C[N]C(=O)NCc1ccccc1 + [H] (hydrogen atom)	105.2
C-H	CS(=O)(=O)CNC(=O)NCc1[c]cccc1 + [H] (hydrogen atom)	112.0
C-H	CS(=O)(=O)CNC(=O)NCc1c[c]ccc1 + [H] (hydrogen atom)	112.7
C-H	CS(=O)(=O)CNC(=O)NCc1cc[c]cc1 + [H] (hydrogen atom)	112.9